Conformers, calculated (gas phase, atoms numbered as in the SMILES, hydrogens last, machine-learned potential, ±0.4 kJ/mol)

C=CN(C#C/C=N/O)N(C(N)=O)[C@@]1([C@H](N)C(F)(F)F)C[C@H](Cl)SN1:

conformer: shape | ΔE (kJ/mol)
1: C1-C2-N3-C4 -5°; C6-N7-O8-H29 -180°; C2-N3-N9-C10 79°; N3-N9-C10-N11 -3°; N9-C10-N11-H30 19°; hydrogen bond N24-H···N15 2.22 Å | 0.00
2: C1-C2-N3-C4 -5°; C6-N7-O8-H29 -180°; C2-N3-N9-C10 78°; N3-N9-C10-N11 -2°; N9-C10-N11-H30 169°; hydrogen bond N24-H···N15 2.23 Å | 2.43
3: C1-C2-N3-C4 -1°; C6-N7-O8-H29 180°; C2-N3-N9-C10 74°; N3-N9-C10-N11 6°; N9-C10-N11-H30 -17° | 13.31
4: C1-C2-N3-C4 167°; C6-N7-O8-H29 180°; C2-N3-N9-C10 95°; N3-N9-C10-N11 -25°; N9-C10-N11-H30 -170° | 24.98
5: C1-C2-N3-C4 -165°; C6-N7-O8-H29 -179°; C2-N3-N9-C10 -85°; N3-N9-C10-N11 -5°; N9-C10-N11-H30 -174° | 26.64

C=CN(C#C/C=N\O)N(C(N)=O)[C@@]1([C@@H](N)C(F)(F)F)C[C@@H](Cl)SN1:

1: C1-C2-N3-C4 -6°; C6-N7-O8-H29 -180°; C2-N3-N9-C10 -92°; N3-N9-C10-N11 -1°; N9-C10-N11-H30 -17° | 0.00
2: C1-C2-N3-C4 174°; C6-N7-O8-H29 -179°; C2-N3-N9-C10 80°; N3-N9-C10-N11 10°; N9-C10-N11-H30 23°; hydrogen bond N15-H···O12 1.99 Å; hydrogen bond N24-H···N15 2.03 Å | 4.28
3: C1-C2-N3-C4 -1°; C6-N7-O8-H29 179°; C2-N3-N9-C10 -114°; N3-N9-C10-N11 14°; N9-C10-N11-H30 -172°; hydrogen bond N15-H···O12 1.97 Å; hydrogen bond N24-H···N15 2.06 Å | 4.62
4: C1-C2-N3-C4 8°; C6-N7-O8-H29 -179°; C2-N3-N9-C10 93°; N3-N9-C10-N11 -1°; N9-C10-N11-H30 -171°; hydrogen bond N15-H···O8 2.21 Å; hydrogen bond N24-H···O12 2.11 Å | 7.01

CCc1cccc2cc(N(C)C)[nH]c12:

1: C1-C2-C3-C4 -103°; C8-C9-N10-C11 126° | 0.00
2: C1-C2-C3-C4 99°; C8-C9-N10-C11 126° | 0.05
3: C1-C2-C3-C4 2°; C8-C9-N10-C11 3° | 1.89